Distorted molecules: computed positions (Å) and forces (kcal/mol/Å, ±0.2); atoms in the order of the SMILES, hydrogens last

## CS(=O)(=O)/C=N/C(=O)CC#N

Energy above the relaxed shape: 30.3 kcal/mol

atom	x (Å)	y (Å)	z (Å)	Fx (kcal/mol/Å)	Fy (kcal/mol/Å)	Fz (kcal/mol/Å)
C1	-0.788	-2.191	0.943	15.9	38.9	-49.5
S2	-1.032	-0.762	1.860	88.0	11.5	61.2
O3	-2.374	-0.624	2.129	-103.4	9.9	18.6
O4	-0.098	-0.673	2.983	-18.8	-11.3	-37.9
C5	-0.626	0.607	0.891	41.2	23.9	-124.6
N6	-0.298	0.435	-0.430	-39.7	-26.2	129.0
C7	-0.052	1.570	-1.172	72.3	-88.7	6.0
O8	-0.707	2.507	-1.161	-75.6	116.7	-5.6
C9	1.124	1.371	-2.074	66.1	-7.7	32.4
C10	2.200	0.413	-1.550	51.9	-58.5	66.3
N11	2.968	-0.343	-0.976	-83.7	84.1	-68.5
H12	-1.450	-2.142	0.049	12.0	-6.2	17.9
H13	0.259	-2.062	0.665	0.8	-20.2	-5.5
H14	-0.995	-2.963	1.619	-3.6	-28.9	16.7
H15	-0.609	1.623	1.378	-3.0	-27.0	-7.0
H16	0.808	0.929	-2.956	-18.6	-12.5	-44.2
H17	1.602	2.327	-2.259	-1.8	2.1	-5.2

## N/C=C/OCC1CC1

Energy above the relaxed shape: 32.6 kcal/mol

atom	x (Å)	y (Å)	z (Å)	Fx (kcal/mol/Å)	Fy (kcal/mol/Å)	Fz (kcal/mol/Å)
N1	0.954	3.709	-0.775	36.3	-81.1	63.9
C2	0.730	2.293	-0.504	-31.8	41.0	32.8
C3	-0.037	1.912	0.565	16.7	6.9	-34.6
O4	-0.307	0.634	0.955	7.9	-5.7	-24.6
C5	0.278	-0.314	0.068	69.4	-62.0	161.7
C6	-0.076	-1.731	0.591	61.9	90.2	132.0
C7	-1.367	-2.297	0.329	-77.0	-36.0	49.4
C8	-0.159	-2.886	-0.203	33.4	-65.6	-60.8
H9	0.831	3.942	-1.675	-13.8	21.9	-84.6
H10	0.501	4.313	-0.163	-21.0	22.6	24.8
H11	1.171	1.619	-1.199	7.5	-6.2	-5.2
H12	-0.559	2.632	1.170	1.6	3.1	4.2
H13	0.022	-0.299	-0.857	-51.1	22.6	-139.3
H14	1.409	-0.242	0.105	-24.8	5.1	0.4
H15	0.289	-1.873	1.729	-14.7	8.1	-64.0
H16	-1.907	-2.897	1.136	18.3	27.4	-26.7
H17	-1.999	-1.713	-0.280	-16.4	5.3	-18.2
H18	0.009	-2.750	-1.258	3.2	-5.1	-5.8
H19	0.218	-3.829	0.198	-5.6	7.5	-5.2

## F/C=C\C=N\C(F)(F)F

Energy above the relaxed shape: 8.7 kcal/mol

atom	x (Å)	y (Å)	z (Å)	Fx (kcal/mol/Å)	Fy (kcal/mol/Å)	Fz (kcal/mol/Å)
F1	2.136	-1.679	-0.916	12.0	-7.8	-11.0
C2	1.780	-1.693	0.369	42.0	-28.1	-38.2
C3	0.818	-0.922	0.728	-54.3	10.9	145.7
C4	0.032	-0.025	-0.006	-9.4	19.4	-42.0
N5	-0.904	0.679	0.508	2.4	-3.8	5.5
C6	-1.583	1.526	-0.409	0.6	-0.2	-0.4
F7	-2.183	0.834	-1.385	0.0	0.0	0.3
F8	-0.757	2.402	-0.996	0.0	0.0	0.0
F9	-2.516	2.220	0.224	0.3	-0.5	0.1
H10	2.368	-2.378	0.959	-2.9	2.2	2.2
H11	0.547	-0.979	1.882	13.6	2.9	-58.3
H12	0.288	0.022	-1.063	-4.3	4.9	-4.1

## C=C(C)c1ccc(-c2ccc(C#N)cc2)cc1

Energy above the relaxed shape: 31.9 kcal/mol

atom	x (Å)	y (Å)	z (Å)	Fx (kcal/mol/Å)	Fy (kcal/mol/Å)	Fz (kcal/mol/Å)
C1	1.911	1.093	4.177	-0.7	0.0	-0.7
C2	0.908	0.317	3.748	-1.3	-2.8	1.6
C3	0.101	-0.503	4.716	0.9	0.2	0.2
C4	0.565	0.218	2.311	3.9	-2.7	22.2
C5	0.827	1.271	1.427	13.8	-20.1	113.9
C6	0.474	1.006	0.213	51.1	200.3	-171.5
C7	-0.066	0.012	-0.439	-41.9	-98.6	-9.0
C8	-0.388	-0.094	-1.876	3.8	8.8	0.9
C9	-0.866	1.013	-2.584	-0.1	0.2	0.1
C10	-1.160	0.922	-3.936	0.0	-0.5	1.1
C11	-0.979	-0.290	-4.604	-0.2	0.6	0.0
C12	-1.277	-0.388	-6.003	-0.2	-0.2	-1.7
N13	-1.514	-0.467	-7.134	0.2	0.1	1.6
C14	-0.505	-1.404	-3.910	0.0	-0.3	0.3
C15	-0.213	-1.301	-2.559	0.5	-0.4	2.1
C16	-0.343	-1.034	0.441	-10.4	-22.5	-3.4
C17	-0.041	-0.929	1.793	-0.4	-1.7	1.3
H18	2.139	1.168	5.230	0.2	0.0	0.3
H19	2.534	1.652	3.495	0.4	0.3	-0.2
H20	-0.967	-0.340	4.571	-0.4	-0.1	0.0
H21	0.289	-1.569	4.582	-0.1	0.3	0.0
H22	0.359	-0.245	5.740	-0.1	-0.2	0.2
H23	1.262	2.187	1.803	-1.8	0.1	-9.0
H24	0.750	1.995	-0.581	-17.4	-60.1	47.9
H25	-1.027	1.948	-2.066	0.7	0.0	0.2
H26	-1.535	1.780	-4.473	-0.2	0.2	-0.3
H27	-0.358	-2.337	-4.435	0.1	0.1	0.3
H28	0.179	-2.161	-2.032	-0.2	0.3	-0.2
H29	-0.823	-1.932	0.072	-0.4	-1.8	2.3
H30	-0.280	-1.755	2.447	0.2	0.4	-0.4

## FC(F)/C=C/C=C/C=C\c1ccncc1

Energy above the relaxed shape: 257.6 kcal/mol

atom	x (Å)	y (Å)	z (Å)	Fx (kcal/mol/Å)	Fy (kcal/mol/Å)	Fz (kcal/mol/Å)
F1	-2.715	1.340	-5.192	36.2	46.8	26.8
C2	-1.383	1.222	-4.679	-78.4	-247.7	-266.7
F3	-0.517	1.400	-5.882	-36.4	16.4	59.7
C4	-0.953	1.674	-3.555	-16.2	58.6	-38.7
C5	-0.511	1.127	-2.581	58.6	-280.8	256.0
C6	-0.251	1.526	-1.173	42.7	90.1	-33.2
C7	0.205	0.930	-0.067	-56.3	-19.5	-58.3
C8	0.532	1.539	1.167	-24.0	199.9	-306.0
C9	0.688	0.970	2.166	89.9	-236.2	375.4
C10	0.521	-0.710	2.437	235.7	306.6	49.2
C11	-0.442	-1.347	2.133	-214.3	-157.0	-67.3
C12	-0.484	-2.693	2.440	-183.8	-4.9	-130.6
N13	0.355	-3.382	3.001	131.9	-61.1	96.1
C14	1.420	-2.692	3.486	73.6	57.1	-17.1
C15	1.592	-1.156	3.078	0.4	-202.0	73.8
H16	-1.476	0.017	-4.663	26.5	56.9	8.5
H17	-0.975	2.582	-3.418	-9.3	226.6	20.3
H18	-0.594	-0.251	-2.521	11.3	88.7	-15.5
H19	-0.061	2.584	-1.043	-14.0	18.6	-13.2
H20	-0.015	-0.064	-0.221	11.6	-66.7	21.3
H21	0.850	2.587	1.038	-7.9	-6.4	5.9
H22	1.321	1.394	3.067	-42.2	-13.6	-38.1
H23	-1.139	-0.846	1.568	-50.8	6.4	-23.9
H24	-1.400	-3.349	1.887	49.2	43.4	39.5
H25	2.407	-3.272	4.028	-75.1	36.8	-35.1
H26	2.396	-0.804	3.602	41.2	43.0	11.4

## Cc1ccc(NC(=O)NCl)cc1

Energy above the relaxed shape: 183.4 kcal/mol

atom	x (Å)	y (Å)	z (Å)	Fx (kcal/mol/Å)	Fy (kcal/mol/Å)	Fz (kcal/mol/Å)
C1	-3.256	-0.025	-1.655	-12.6	135.9	-106.2
C2	-2.020	0.063	-0.952	31.4	64.2	19.6
C3	-1.687	1.148	-0.049	128.5	-175.8	-62.4
C4	-0.483	1.286	0.467	13.0	-237.5	-141.9
C5	0.537	0.172	0.230	36.2	26.1	28.9
N6	1.815	0.426	0.929	-109.2	-42.1	-65.9
C7	2.662	-0.608	1.044	8.4	210.2	105.8
O8	2.826	-1.608	0.565	4.5	-177.7	-87.1
N9	3.730	0.007	1.729	157.7	-104.1	64.0
Cl10	3.901	0.860	3.204	-31.9	28.4	13.5
C11	0.429	-0.979	-0.535	-216.7	207.6	-4.7
C12	-1.027	-0.700	-1.303	121.8	-219.2	-14.8
H13	-3.886	-0.552	-1.156	-102.5	-72.4	74.7
H14	-3.831	1.050	-1.982	38.9	-58.8	33.1
H15	-3.202	-0.461	-2.626	13.5	-13.5	-13.0
H16	-2.345	1.749	0.051	-186.6	179.8	39.6
H17	-0.255	1.958	1.030	64.0	179.2	146.7
H18	1.835	1.127	1.614	4.2	19.5	20.1
H19	4.426	-0.832	2.130	-53.2	52.6	-58.0
H20	1.027	-1.709	-0.706	82.1	-99.7	-27.5
H21	-1.261	-1.955	-1.979	8.4	97.1	35.4